## Computed isomers (isolated molecules, 298.15 K)

### C9H8N2O3S2 (±0.03 eV)

isomer	relative enthalpy (eV)
CS(=O)(=O)c1ccccc1Sc1ncon1	0.572
COc1nsnc1S(=O)(=O)c1ccccc1	0.000

### C10H11ClO (±0.01 eV)

isomer	relative enthalpy (eV)
COC/C=C\c1ccc(Cl)cc1	0.070
COC/C=C/c1ccc(Cl)cc1	0.000

### C11H21NO3S2 (±0.03 eV)

isomer	relative enthalpy (eV)
CS[C@H]1CN[C@H]2C[C@@H](S(C)(=O)=O)C[C@@H]2COC1	1.318
CS[C@H]1CC[C@](CN)(S(C)(=O)=O)[C@@H]2OCC[C@H]12	0.703
CS[C@]12CS[C@](C)(O)[C@H]1OCC[C@](N)(CO)C2	0.671
COC(=O)[C@H]1S[C@H](O)[C@](S)(C(C)(C)C)C[C@@H]1N	0.086
CC[C@H]1CC[C@H](S(N)(=O)=O)[C@@H]2SCC[C@@]2(O)C1	0.000

### C5H11N3O2 (±0.02 eV)

isomer	relative enthalpy (eV)
NCN1CC[C@H]([N+](=O)[O-])C1	4.295
CCNC(=O)[C@H](N)C(N)=O	0.000

### C8H13NOS (±0.009 eV)

isomer	relative enthalpy (eV)
C=C[C@H](S)N/C=C/CC(C)=O	0.010
C=C[C@H](S)N/C=C\CC(C)=O	0.000

### C11H17N7O3S (±0.014 eV)

isomer	relative enthalpy (eV)
O=C(Nc1nn[nH]n1)N[C@]1(C(=O)N[C@@H]2CCCOCC2)CS1	0.043
O=C(Nc1nn[nH]n1)N[C@]1(C(=O)N[C@H]2CCCOCC2)CS1	0.000

### C10H12F3N (±0.03 eV)

isomer	relative enthalpy (eV)
CCc1c(CN)cccc1C(F)(F)F	0.053
CC(C)(C)c1cncc(C(F)(F)F)c1	0.000

### C15H18N4O3S (±0.04 eV)

isomer	relative enthalpy (eV)
C#C[C@H]1NCCCO[C@]1(Cn1nc2ccccc2n1)S(C)(=O)=O	4.145
CCc1ncc(NS(=O)(=O)c2cccc3c2CC3)nc1CNO	3.180
C[C@H](Cc1cc(/C=N/O)c2c(O)nncc2n1)O[C@H]1CCCS1	2.645
C[C@](CS)(COC(=O)[C@@H]1CCCc2cccnc21)c1nnon1	2.203
CN(C)[C@]1(S(=O)(=O)c2ccncn2)CN(CO)c2ccccc21	1.921
O=C(NC1CCCC1)c1[nH]ccc1S(=O)(=O)Nc1ccccn1	0.000